## Vibrations (calculated, isolated molecules, harmonic)

### CC(C)O/N=C\[C@]1(Br)CCO[C@H](NO)[C@@H]1S(C)(=O)=O, C10H19BrN2O5S

Harmonic vibrations (cm^-1): 24, 43, 55, 79, 92, 108, 116, 155, 160, 172, 182, 212, 217, 222, 233, 234, 253, 258, 280, 283, 324, 348, 357, 391, 410, 417, 464, 472, 482, 496, 513, 520, 562, 586, 620, 656, 711, 738, 803, 842, 870, 889, 902, 934, 938, 944, 962, 969, 981, 985, 1005, 1020, 1032, 1082, 1093, 1134, 1146, 1158, 1159, 1183, 1191, 1208, 1214, 1253, 1281, 1289, 1313, 1347, 1351, 1355, 1367, 1371, 1376, 1381, 1384, 1413, 1416, 1422, 1442, 1447, 1468, 1479, 1489, 1493, 1501, 1511, 1517, 1518, 1666, 3004, 3032, 3041, 3041, 3044, 3056, 3067, 3101, 3118, 3125, 3126, 3134, 3140, 3141, 3171, 3177, 3214, 3506, 3717
Zero-point energy: 192.8 kcal/mol
Entropy at 298.15 K (vibrations below 60 cm^-1 counted as 60): 613.2 J/(mol K)
Rotational constants (GHz): 0.331, 0.294, 0.216

### CC(C)O/N=C\[C@]12C[C@H](Br)OC[C@H]1CCN2, C11H19BrN2O2

Harmonic vibrations (cm^-1): 28, 39, 60, 81, 96, 129, 142, 185, 209, 217, 231, 242, 272, 283, 310, 341, 381, 391, 433, 478, 482, 506, 542, 556, 612, 644, 712, 764, 788, 854, 868, 877, 898, 911, 918, 935, 939, 950, 959, 970, 1003, 1011, 1034, 1065, 1091, 1102, 1146, 1154, 1162, 1168, 1188, 1202, 1209, 1230, 1242, 1251, 1271, 1300, 1307, 1323, 1338, 1347, 1363, 1367, 1378, 1383, 1390, 1414, 1421, 1425, 1457, 1479, 1489, 1494, 1501, 1502, 1518, 1521, 1532, 1671, 2985, 3033, 3039, 3042, 3044, 3053, 3055, 3088, 3099, 3116, 3117, 3120, 3126, 3131, 3136, 3138, 3149, 3168, 3542
Zero-point energy: 188.5 kcal/mol
Entropy at 298.15 K (vibrations below 60 cm^-1 counted as 60): 539.1 J/(mol K)
Rotational constants (GHz): 0.527, 0.314, 0.229

### CC(C)O/N=C\c1nc(CN)ccc1CO, C11H17N3O2

Harmonic vibrations (cm^-1): 26, 32, 44, 73, 89, 109, 128, 160, 183, 208, 228, 231, 255, 280, 299, 316, 355, 394, 425, 443, 473, 477, 487, 519, 553, 586, 663, 711, 736, 788, 826, 853, 882, 893, 901, 913, 936, 940, 961, 968, 986, 994, 1003, 1062, 1119, 1133, 1159, 1165, 1180, 1189, 1209, 1221, 1268, 1272, 1301, 1331, 1366, 1377, 1382, 1384, 1396, 1415, 1422, 1429, 1431, 1488, 1491, 1500, 1504, 1506, 1516, 1524, 1616, 1638, 1671, 1679, 3040, 3043, 3049, 3050, 3062, 3100, 3103, 3117, 3124, 3132, 3139, 3179, 3182, 3197, 3493, 3575, 3810
Zero-point energy: 174.5 kcal/mol
Entropy at 298.15 K (vibrations below 60 cm^-1 counted as 60): 544.8 J/(mol K)
Rotational constants (GHz): 0.781, 0.330, 0.270

### CC(C)ONc1ccccc1, C9H13NO

Harmonic vibrations (cm^-1): 39, 46, 66, 192, 212, 225, 267, 279, 316, 404, 412, 472, 491, 546, 598, 626, 703, 741, 786, 838, 840, 884, 911, 930, 940, 960, 978, 996, 1014, 1045, 1073, 1111, 1157, 1171, 1186, 1192, 1207, 1269, 1333, 1352, 1365, 1383, 1411, 1419, 1453, 1488, 1494, 1501, 1508, 1521, 1533, 1643, 1654, 3030, 3041, 3046, 3117, 3127, 3132, 3136, 3171, 3184, 3194, 3209, 3222, 3522
Zero-point energy: 129.1 kcal/mol
Entropy at 298.15 K (vibrations below 60 cm^-1 counted as 60): 429.2 J/(mol K)
Rotational constants (GHz): 2.873, 0.566, 0.492

### CC(C)ONc1ccnnc1[C@H](O)c1ccc(C(=O)O)cc1, C15H17N3O4

Harmonic vibrations (cm^-1): 17, 30, 35, 49, 57, 68, 71, 105, 136, 144, 176, 213, 216, 245, 251, 270, 278, 316, 326, 339, 384, 412, 414, 442, 462, 468, 499, 522, 541, 563, 578, 608, 630, 636, 642, 686, 725, 747, 760, 786, 790, 840, 856, 861, 865, 869, 892, 920, 932, 942, 959, 987, 991, 1002, 1038, 1070, 1078, 1103, 1115, 1129, 1142, 1156, 1186, 1194, 1203, 1208, 1221, 1221, 1235, 1283, 1318, 1337, 1341, 1367, 1371, 1381, 1393, 1404, 1414, 1422, 1443, 1451, 1466, 1490, 1493, 1501, 1503, 1518, 1548, 1605, 1624, 1634, 1660, 1798, 2999, 3035, 3041, 3049, 3119, 3129, 3132, 3140, 3174, 3184, 3195, 3211, 3221, 3240, 3487, 3628, 3780
Zero-point energy: 195.0 kcal/mol
Entropy at 298.15 K (vibrations below 60 cm^-1 counted as 60): 620.8 J/(mol K)
Rotational constants (GHz): 0.354, 0.179, 0.139